Bond strengths, computed (isolated molecules, 298.15 K, some bonds left out, machine-learned potential, ±0.6 kcal/mol):

**N#CN(c1ncccn1)S(=O)(=O)c1ncc(NCC=O)s1**

bond: radicals formed | bond dissociation enthalpy (kcal/mol)
C-N: [C]#N + O=CCNc1cnc(S(=O)(=O)[N]c2ncccn2)s1 | 105.9
C-N: N#C[N]S(=O)(=O)c1ncc(NCC=O)s1 + [c]1ncccn1 | 92.1
N-S: N#C[N]c1ncccn1 + O=CCNc1cnc([S](=O)=O)s1 | 55.2
C-S: N#CN(c1ncccn1)[S](=O)=O + O=CCNc1cn[c]s1 | 81.6
C-N: N#CN(c1ncccn1)S(=O)(=O)c1nc[c]s1 + [NH]CC=O | 104.7
C-N: N#CN(c1ncccn1)S(=O)(=O)c1ncc([NH])s1 + [CH2]C=O | 61.9
C-C: [CH2]Nc1cnc(S(=O)(=O)N(C#N)c2ncccn2)s1 + formyl radical, [CH]=O | 74.7
C-H: N#CN(c1n[c]ccn1)S(=O)(=O)c1ncc(NCC=O)s1 + hydrogen atom, [H] | 108.1
C-H: N#CN(c1nc[c]cn1)S(=O)(=O)c1ncc(NCC=O)s1 + hydrogen atom, [H] | 116.1
C-H: N#CN(c1ncccn1)S(=O)(=O)c1n[c]c(NCC=O)s1 + hydrogen atom, [H] | 115.8
N-H: N#CN(c1ncccn1)S(=O)(=O)c1ncc([N]CC=O)s1 + hydrogen atom, [H] | 82.4
C-H: N#CN(c1ncccn1)S(=O)(=O)c1ncc(N[CH]C=O)s1 + hydrogen atom, [H] | 76.3
C-H: N#CN(c1ncccn1)S(=O)(=O)c1ncc(NC[C]=O)s1 + hydrogen atom, [H] | 90.0

**N#CN1CC(C=Cc2ccccc2)CC1(O)B(O)O**

C-N: [C]#N + OB(O)C1(O)CC(C=Cc2ccccc2)C[N]1 | 109.0
C-C: N#CN1C[CH]CC1(O)B(O)O + [CH]=Cc1ccccc1 | 100.0
C-C: [CH]=CC1CN(C#N)C(O)(B(O)O)C1 + phenyl radical, [c]1ccccc1 | 117.5
C-O: N#CN1CC(C=Cc2ccccc2)C[C]1B(O)O + hydroxyl radical, [OH] | 81.1
C-B: N#CN1CC(C=Cc2ccccc2)C[C]1O + O[B]O | 97.4
B-O: N#CN1CC(C=Cc2ccccc2)CC1(O)[B]O + hydroxyl radical, [OH] | 150.6
C-H: N#CN1[CH]C(C=Cc2ccccc2)CC1(O)B(O)O + hydrogen atom, [H] | 94.3
C-H: N#CN1C[C](C=Cc2ccccc2)CC1(O)B(O)O + hydrogen atom, [H] | 79.4
C-H: N#CN1CC([C]=Cc2ccccc2)CC1(O)B(O)O + hydrogen atom, [H] | 108.8
C-H: N#CN1CC(C=[C]c2ccccc2)CC1(O)B(O)O + hydrogen atom, [H] | 104.0
C-H: N#CN1CC(C=Cc2[c]cccc2)CC1(O)B(O)O + hydrogen atom, [H] | 112.9
C-H: N#CN1CC(C=Cc2c[c]ccc2)CC1(O)B(O)O + hydrogen atom, [H] | 112.7
C-H: N#CN1CC(C=Cc2cc[c]cc2)CC1(O)B(O)O + hydrogen atom, [H] | 113.0
C-H: N#CN1CC(C=Cc2ccccc2)[CH]C1(O)B(O)O + hydrogen atom, [H] | 100.5
O-H: N#CN1CC(C=Cc2ccccc2)CC1(O)B([O])O + hydrogen atom, [H] | 108.9

**N#CN1CC(N)(C#N)C1Cc1ncc(OC(=O)C2CCCCC2)o1**

C-N: [C]#N + N#CC1(N)C[N]C1Cc1ncc(OC(=O)C2CCCCC2)o1 | 108.6
C-N: N#C[C]1CN(C#N)C1Cc1ncc(OC(=O)C2CCCCC2)o1 + amino radical, [NH2] | 81.9
C-C: N#CN1C[C](N)C1Cc1ncc(OC(=O)C2CCCCC2)o1 + [C]#N | 113.9
C-C: N#CN1[CH]C(N)(C#N)C1 + [CH2]c1ncc(OC(=O)C2CCCCC2)o1 | 78.3
C-C: [CH2]C1N(C#N)CC1(N)C#N + O=C(Oc1cn[c]o1)C1CCCCC1 | 114.0
C-O: N#CN1CC(N)(C#N)C1Cc1nc[c]o1 + [O]C(=O)C1CCCCC1 | 106.4
C-O: N#CN1CC(N)(C#N)C1Cc1ncc([O])o1 + O=[C]C1CCCCC1 | 56.2
C-C: N#CN1CC(N)(C#N)C1Cc1ncc(O[C]=O)o1 + [CH]1CCCCC1 | 95.9
C-H: N#CN1[CH]C(N)(C#N)C1Cc1ncc(OC(=O)C2CCCCC2)o1 + hydrogen atom, [H] | 98.0
N-H: N#CN1CC([NH])(C#N)C1Cc1ncc(OC(=O)C2CCCCC2)o1 + hydrogen atom, [H] | 102.8
C-H: N#CN1CC(N)(C#N)[C]1Cc1ncc(OC(=O)C2CCCCC2)o1 + hydrogen atom, [H] | 95.4
C-H: N#CN1CC(N)(C#N)C1[CH]c1ncc(OC(=O)C2CCCCC2)o1 + hydrogen atom, [H] | 88.3
C-H: N#CN1CC(N)(C#N)C1Cc1n[c]c(OC(=O)C2CCCCC2)o1 + hydrogen atom, [H] | 121.4
C-H: N#CN1CC(N)(C#N)C1Cc1ncc(OC(=O)[C]2CCCCC2)o1 + hydrogen atom, [H] | 90.8
C-H: N#CN1CC(N)(C#N)C1Cc1ncc(OC(=O)C2[CH]CCCC2)o1 + hydrogen atom, [H] | 99.8
C-H: N#CN1CC(N)(C#N)C1Cc1ncc(OC(=O)C2C[CH]CCC2)o1 + hydrogen atom, [H] | 99.2
C-H: N#CN1CC(N)(C#N)C1Cc1ncc(OC(=O)C2CC[CH]CC2)o1 + hydrogen atom, [H] | 99.3

**N#CN1CCCNCC1**

C-N: [C]#N + C1C[N]CCNC1 | 112.1
C-H: N#CN1[CH]CCNCC1 + hydrogen atom, [H] | 94.2
C-H: N#CN1C[CH]CNCC1 + hydrogen atom, [H] | 97.6
C-H: N#CN1CC[CH]NCC1 + hydrogen atom, [H] | 94.0
N-H: N#CN1CCC[N]CC1 + hydrogen atom, [H] | 95.7
C-H: N#CN1C[CH]NCCC1 + hydrogen atom, [H] | 90.3
C-H: N#CN1[CH]CNCCC1 + hydrogen atom, [H] | 94.4

**N#CN1CCCOC1**

C-N: [C]#N + C1C[N]COC1 | 112.0
C-H: N#CN1[CH]CCOC1 + hydrogen atom, [H] | 96.1
C-H: N#CN1C[CH]COC1 + hydrogen atom, [H] | 101.9
C-H: N#CN1CC[CH]OC1 + hydrogen atom, [H] | 96.8
C-H: N#CN1[CH]OCCC1 + hydrogen atom, [H] | 95.6

**N#CN1COC(OCC(C=NO)S(N)(=O)=O)C1**

C-N: [C]#N + NS(=O)(=O)C(C=NO)COC1C[N]CO1 | 105.2
C-O: N#CN1C[CH]OC1 + NS(=O)(=O)C(C=NO)C[O] | 93.7
C-O: N#CN1COC([O])C1 + [CH2]C(C=NO)S(N)(=O)=O | 88.4
C-C: [CH2]OC1CN(C#N)CO1 + NS(=O)(=O)[CH]C=NO | 77.4
C-C: N#CN1COC(OC[CH]S(N)(=O)=O)C1 + [CH]=NO | 93.0
N-O: [N]=CC(COC1CN(C#N)CO1)S(N)(=O)=O + hydroxyl radical, [OH] | 65.2
C-S: N#CN1COC(OC[CH]C=NO)C1 + N[S](=O)=O | 58.8
N-S: N#CN1COC(OCC(C=NO)[S](=O)=O)C1 + amino radical, [NH2] | 78.7
C-H: N#CN1[CH]OC(OCC(C=NO)S(N)(=O)=O)C1 + hydrogen atom, [H] | 96.3
C-H: N#CN1CO[C](OCC(C=NO)S(N)(=O)=O)C1 + hydrogen atom, [H] | 98.3
C-H: N#CN1COC(O[CH]C(C=NO)S(N)(=O)=O)C1 + hydrogen atom, [H] | 96.3
C-H: N#CN1COC(OC[C](C=NO)S(N)(=O)=O)C1 + hydrogen atom, [H] | 86.2
C-H: N#CN1COC(OCC([C]=NO)S(N)(=O)=O)C1 + hydrogen atom, [H] | 105.8
O-H: N#CN1COC(OCC(C=N[O])S(N)(=O)=O)C1 + hydrogen atom, [H] | 87.0
N-H: N#CN1COC(OCC(C=NO)S([NH])(=O)=O)C1 + hydrogen atom, [H] | 107.1
C-H: N#CN1[CH]C(OCC(C=NO)S(N)(=O)=O)OC1 + hydrogen atom, [H] | 96.8

**N#CNC12NCCCCC1CCC2OC(F)(F)F**

C-N: [C]#N + [NH]C12NCCCCC1CCC2OC(F)(F)F | 115.8
C-N: N#C[NH] + FC(F)(F)OC1CCC2CCCCN[C]21 | 70.7
C-O: N#CNC12[CH]CCC1CCCCN2 + [O]C(F)(F)F | 98.8
C-O: N#CNC12NCCCCC1CCC2[O] + F[C](F)F | 103.6
C-F: N#CNC12NCCCCC1CCC2O[C](F)F + fluorine atom, [F] | 129.3
N-H: N#C[N]C12NCCCCC1CCC2OC(F)(F)F + hydrogen atom, [H] | 94.3
N-H: N#CNC12[N]CCCCC1CCC2OC(F)(F)F + hydrogen atom, [H] | 96.9
C-H: N#CNC12N[CH]CCCC1CCC2OC(F)(F)F + hydrogen atom, [H] | 93.4
C-H: N#CNC12NC[CH]CCC1CCC2OC(F)(F)F + hydrogen atom, [H] | 99.8
C-H: N#CNC12NCC[CH]CC1CCC2OC(F)(F)F + hydrogen atom, [H] | 98.5
C-H: N#CNC12NCCC[CH]C1CCC2OC(F)(F)F + hydrogen atom, [H] | 99.3
C-H: N#CNC12NCCCC[C]1CCC2OC(F)(F)F + hydrogen atom, [H] | 94.2
C-H: N#CNC12NCCCCC1[CH]CC2OC(F)(F)F + hydrogen atom, [H] | 97.4
C-H: N#CNC12NCCCCC1C[CH]C2OC(F)(F)F + hydrogen atom, [H] | 99.1
C-H: N#CNC12NCCCCC1CC[C]2OC(F)(F)F + hydrogen atom, [H] | 99.6

**N#CNCc1nnns1**

C-N: [C]#N + [NH]Cc1nnns1 | 110.3
C-N: N#C[NH] + [CH2]c1nnns1 | 64.7
C-C: [CH2]NC#N + [c]1nnns1 | 100.9
N-H: N#C[N]Cc1nnns1 + hydrogen atom, [H] | 94.2
C-H: N#CN[CH]c1nnns1 + hydrogen atom, [H] | 80.5